Calculated isomers (gas phase, 298.15 K)

**C11H13NO3 (±1 kJ/mol)**

isomer: relative enthalpy (kJ/mol)
COC(=O)C/C(O)=C\c1ccc(N)cc1: 10
COC(=O)C/C(O)=C/c1ccc(N)cc1: 0

**C12H16F2N4O2S (±1.3 kJ/mol)**

ONc1ncnc(O[C@@]23CCCS[C@H]2CC[C@@H]3C(F)F)n1: 0
ONc1ncnc(O[C@@]23CCCS[C@@H]2CC[C@H]3C(F)F)n1: 0
ONc1ncnc(O[C@@]23CCCS[C@H]2CC[C@H]3C(F)F)n1: 8
ONc1ncnc(O[C@@]23CCCS[C@@H]2CC[C@@H]3C(F)F)n1: 9

**C15H21F3N4OSi (±1.4 kJ/mol)**

CC(C)c1[nH]c(/N=C\n2cncc2OC(F)(F)F)cc1[Si](C)(C)C: 20
CC(C)c1[nH]c(/N=C/n2cncc2OC(F)(F)F)cc1[Si](C)(C)C: 0

**C12H20Br2N2OP2 (±1.2 kJ/mol)**

CP(C)c1onc2c1C[C@@H](Br)CN[C@](Br)(P(C)C)C2: 25
CP(C)c1onc2c1C[C@@H](Br)CN[C@@](Br)(P(C)C)C2: 0

**C11H11NO (±2 kJ/mol)**

OCCc1ccnc2ccccc12: 0
OCCc1cnc2ccccc2c1: 1
O[C@@H](c1ccccc1)c1ccc[nH]1: 32
CCOc1cncc2ccccc12: 26

**C5H6FNO (±1.5 kJ/mol)**

CCc1ocnc1F: 17
O=C/N=C/C=C/CF: 87
NC(=O)CC#CCF: 86
CCc1coc(F)n1: 9
N#C/C=C/OCCF: 90
NCc1cocc1F: 78
NCc1ccc(F)o1: 54
OCc1ccc(F)[nH]1: 23
C=C/C=C(\N)C(=O)F: 0
NC(=O)/C=C/C=C/F: 11
C=C[C@@H]1C(=O)N[C@H]1F: 43
COc1ccc(F)[nH]1: 67